## Calculated isomers (isolated molecules, 298.15 K)

### C8H14O3 (±0.9 kJ/mol)

{"isomer": "CC(=O)[C@@H]1C[C@@H](CCO)CO1", "relative_enthalpy_kj_per_mol": 1}
{"isomer": "CC(=O)[C@@H]1C[C@H](CCO)CO1", "relative_enthalpy_kj_per_mol": 0}

### C17H25N3O2S (±1.4 kJ/mol)

{"isomer": "C#C[C@@H]1C[C@@]23CCCC[C@@H](/C(C)=N/O)[C@H]2CC[C@]3(S)N1C(N)=O", "relative_enthalpy_kj_per_mol": 112}
{"isomer": "C#C[C@@H]1C[C@@]23CCCC[C@H](/C(C)=N/O)[C@H]2CC[C@]3(S)N1C(N)=O", "relative_enthalpy_kj_per_mol": 99}
{"isomer": "C#C[C@@H]1C[C@@]23CCCC[C@@H](/C(C)=N\\O)[C@@H]2CC[C@]3(S)N1C(N)=O", "relative_enthalpy_kj_per_mol": 47}
{"isomer": "C#C[C@@H]1C[C@@]23CCCC[C@@H](/C(C)=N/O)[C@@H]2CC[C@@]3(S)N1C(N)=O", "relative_enthalpy_kj_per_mol": 0}

### C12H22ClN5O3S (±4 kJ/mol)

{"isomer": "CO[C@@H](C(N)=O)[C@](Cl)(C(C)C)[C@@H](S)COCNc1cnn[nH]1", "relative_enthalpy_kj_per_mol": 85}
{"isomer": "NS(=O)(=O)[C@@H](CO)[C@]1(NCc2c[nH]cn2)CNCC[C@@H](Cl)C1", "relative_enthalpy_kj_per_mol": 0}

### C9H17NO2S2 (±1 kJ/mol)

{"isomer": "CS[C@@H]1CNC[C@@](S)([C@@H](C)C(=O)O)C1", "relative_enthalpy_kj_per_mol": 9}
{"isomer": "CS[C@@H]1CNC[C@@](S)([C@H](C)C(=O)O)C1", "relative_enthalpy_kj_per_mol": 6}
{"isomer": "CS[C@@H]1CNC[C@](S)([C@@H](C)C(=O)O)C1", "relative_enthalpy_kj_per_mol": 4}
{"isomer": "CS[C@@H]1CNC[C@](S)([C@H](C)C(=O)O)C1", "relative_enthalpy_kj_per_mol": 0}

### C13H21N5O2 (±1.3 kJ/mol)

{"isomer": "O=C(NCNc1conn1)[C@@H]1CCN[C@H]2CCCC[C@@H]21", "relative_enthalpy_kj_per_mol": 33}
{"isomer": "O=C(NCNc1conn1)[C@@H]1CCN[C@H]2CCCC[C@H]21", "relative_enthalpy_kj_per_mol": 26}
{"isomer": "O=C(NCNc1conn1)[C@@H]1CCN[C@@H]2CCCC[C@@H]21", "relative_enthalpy_kj_per_mol": 15}
{"isomer": "O=C(NCNc1conn1)[C@@H]1CCN[C@@H]2CCCC[C@H]21", "relative_enthalpy_kj_per_mol": 0}

### C7H7N3O2 (±2 kJ/mol)

{"isomer": "C#CN(O)c1[nH]cnc1C(C)=O", "relative_enthalpy_kj_per_mol": 247}
{"isomer": "CC(=O)/C(=N/O)c1cnccn1", "relative_enthalpy_kj_per_mol": 93}
{"isomer": "COC(=O)c1cc(C)n(C#N)n1", "relative_enthalpy_kj_per_mol": 11}
{"isomer": "NC(=O)c1ccnc(/C=N/O)c1", "relative_enthalpy_kj_per_mol": 0}

### C6H3F3N4O2S (±3 kJ/mol)

{"isomer": "FC(F)(F)O[C@@H](c1cocn1)c1nnsn1", "relative_enthalpy_kj_per_mol": 29}
{"isomer": "FC(F)(F)Oc1nc(Oc2cnsc2)n[nH]1", "relative_enthalpy_kj_per_mol": 0}

### C10H17N5 (±1 kJ/mol)

{"isomer": "C1CC[C@@]2(CCc3nn[nH]n3)C[C@@H]2NC1", "relative_enthalpy_kj_per_mol": 59}
{"isomer": "C1CC[C@@]2(CCc3nn[nH]n3)C[C@H]2NC1", "relative_enthalpy_kj_per_mol": 0}